Reaction enthalpies from bond strengths, computed (gas phase, 298.15 K, bond dissociation enthalpies in kJ/mol, machine-learned potential, ±2 kJ/mol)

C=Cc1cccnc1C + O (water) → C=Cc1cccnc1O + C (methane)
Broken: C-C in C=Cc1cccnc1C 410, O-H in O (water) 496
Formed: C-O in C=Cc1cccnc1O 476, C-H in C (methane) 438
ΔH = 906 - 914 = -8 kJ/mol

CC(C)c1ccccn1 (2-isopropylpyridine) + S (hydrogen sulfide) → CC(C)c1ncccc1S + [H][H] (hydrogen)
Broken: C-H in CC(C)c1ccccn1 (2-isopropylpyridine) 472, S-H in S (hydrogen sulfide) 380
Formed: C-S in CC(C)c1ncccc1S 364, H-H in [H][H] (hydrogen) 435
ΔH = 852 - 799 = 53 kJ/mol

CC(C)c1cccnc1 (3-isopropylpyridine) + OO (hydrogen peroxide) → O (water) + CC(CO)c1cccnc1
Broken: H-C in CC(C)c1cccnc1 (3-isopropylpyridine) 425, O-O in OO (hydrogen peroxide) 210
Formed: H-O in O (water) 496, C-O in CC(CO)c1cccnc1 398
ΔH = 635 - 894 = -259 kJ/mol

CCc1cccnc1 (3-ethylpyridine) + Cl (hydrogen chloride) → CCc1ccc(Cl)nc1 + [H][H] (hydrogen)
Broken: C-H in CCc1cccnc1 (3-ethylpyridine) 449, Cl-H in Cl (hydrogen chloride) 431
Formed: C-Cl in CCc1ccc(Cl)nc1 389, H-H in [H][H] (hydrogen) 435
ΔH = 880 - 824 = 56 kJ/mol

COc1cccnc1 (3-methoxypyridine) + OO (hydrogen peroxide) → COc1cnccc1O + O (water)
Broken: C-H in COc1cccnc1 (3-methoxypyridine) 469, O-O in OO (hydrogen peroxide) 210
Formed: C-O in COc1cnccc1O 474, H-O in O (water) 496
ΔH = 679 - 970 = -291 kJ/mol